Tautomers, calculated (isolated molecules, 298.15 K, machine-learned potential, ±2 kJ/mol)

{"tautomer_a": "CSC(N)=Cc1nnn(C(F)(F)F)n1", "tautomer_b": "CSC(=N)Cc1nnn(C(F)(F)F)n1", "delta_h_a_to_b_kj_per_mol": 5, "delta_g_a_to_b_kj_per_mol": 6}
{"tautomer_a": "CSC(N)=Cc1nnn(C(F)(F)F)n1", "tautomer_b": "CSC(=N)C=C1N=NN(C(F)(F)F)N1", "delta_h_a_to_b_kj_per_mol": 109, "delta_g_a_to_b_kj_per_mol": 111}
{"tautomer_a": "CC(=O)CCC(N)(O)OC(C)=O", "tautomer_b": "C=C(O)OC(N)(O)CCC(C)=O", "delta_h_a_to_b_kj_per_mol": 112, "delta_g_a_to_b_kj_per_mol": 114}
{"tautomer_a": "CC(=O)CCC(N)(O)OC(C)=O", "tautomer_b": "C=C(O)CCC(N)(O)OC(=C)O", "delta_h_a_to_b_kj_per_mol": 160, "delta_g_a_to_b_kj_per_mol": 168}
{"tautomer_a": "CC(=O)CCC(N)(O)OC(C)=O", "tautomer_b": "C=C(O)OC(N)(O)CC=C(C)O", "delta_h_a_to_b_kj_per_mol": 153, "delta_g_a_to_b_kj_per_mol": 160}
{"tautomer_a": "CC(=O)CCC(N)(O)OC(C)=O", "tautomer_b": "C=C(O)CCC(N)(O)OC(C)=O", "delta_h_a_to_b_kj_per_mol": 51, "delta_g_a_to_b_kj_per_mol": 54}